**Conformers of CC(=O)CCOC(=O)CC(C)C (calculated, gas phase, atoms numbered as in the SMILES, hydrogens last, ±0.4 kJ/mol)**

| conformer | shape | energy above the lowest (kJ/mol) |
| --- | --- | --- |
| 1 | C1-C2-C4-C5 -175°; C2-C4-C5-O6 -175°; C4-C5-O6-C7 -79°; C5-O6-C7-O8 2°; O6-C7-C9-C10 -160° | 0.00 |
| 2 | C1-C2-C4-C5 -161°; C2-C4-C5-O6 67°; C4-C5-O6-C7 -167°; C5-O6-C7-O8 -5°; O6-C7-C9-C10 -58° | 0.32 |
| 3 | C1-C2-C4-C5 -177°; C2-C4-C5-O6 -174°; C4-C5-O6-C7 -79°; C5-O6-C7-O8 -1°; O6-C7-C9-C10 -68° | 1.04 |
| 4 | C1-C2-C4-C5 -158°; C2-C4-C5-O6 70°; C4-C5-O6-C7 -175°; C5-O6-C7-O8 -3°; O6-C7-C9-C10 162° | 1.28 |
| 5 | C1-C2-C4-C5 -161°; C2-C4-C5-O6 69°; C4-C5-O6-C7 79°; C5-O6-C7-O8 1°; O6-C7-C9-C10 -159° | 1.42 |